Reaction enthalpies from bond strengths, computed (isolated molecules, 298.15 K, bond dissociation enthalpies in kJ/mol, from a machine-learned potential, ±1.9 kJ/mol):

S=CCC1CC1 + CCl -> CC1CC1 + S=CCCl: ΔH 6 kJ/mol
  broken: C-C in S=CCC1CC1 330, C-Cl in CCl 350
  formed: C-C in CC1CC1 412, C-Cl in S=CCCl 262

CN(C)CCC#N + S -> N#CCS + CN(C)C: ΔH 36 kJ/mol
  broken: C-C in CN(C)CCC#N 312, S-H in S 380
  formed: C-S in N#CCS 269, C-H in CN(C)C 387

C=C(C)C(N)C(=O)NC + S -> C=C(C)C(N)C(=O)NCS + [H][H]: ΔH 50 kJ/mol
  broken: C-H in C=C(C)C(N)C(=O)NC 390, S-H in S 380
  formed: C-S in C=C(C)C(N)C(=O)NCS 285, H-H in [H][H] 435